## Conformers, calculated (isolated molecules, atoms numbered as in the SMILES, hydrogens last, ±0.1 kcal/mol)

### C1C[C@H]2CCO[C@]23CCNC[C@H]3C1

conformer: shape | relative energy (kcal/mol)
- 1: differs in other angles | 0.00
- 2: differs in other angles | 1.10
- 3: differs in other angles | 3.73
- 4: differs in other angles | 7.62

### C1C[C@H]2CCO[C@@]23CCNC[C@H]3C1

- 1: C4 on C3 equatorial; O6 on C7 equatorial; C8 on C7 axial; C11 on C12 equatorial; O6 on C7 axial; C3 on C7 equatorial; C13 on C12 axial | 0.00
- 2: C4 on C3 equatorial; O6 on C7 equatorial; C8 on C7 axial; C11 on C12 equatorial; O6 on C7 axial; C3 on C7 equatorial; C13 on C12 axial | 0.73
- 3: differs in other angles | 5.34
- 4: differs in other angles | 7.87

### C1C[C@H]2CCO[C@@]23CCNC[C@@H]3C1

- 1: differs in other angles | 0.00
- 2: differs in other angles | 1.02
- 3: differs in other angles | 4.74

### C1C[C@H]2CCO[C@H]2CO1

- 1: C4 on C3 equatorial; O6 on C7 axial | 0.00
- 2: C4 on C3 axial; O6 on C7 equatorial | 0.71
- 3: differs in other angles | 2.93

### C1C[C@H]2CCO[C@@H]2CO1

- 1: C4 on C3 equatorial; O6 on C7 equatorial | 0.00
- 2: differs in other angles | 5.02

### C1C[C@H]2CCO[C@H]2N1

- 1: differs in other angles | 0.00
- 2: differs in other angles | 0.82
- 3: differs in other angles | 1.76